Calculated deprotonation enthalpies (gas phase, 298.15 K, from a machine-learned potential, ±2 kJ/mol)

**COCCC(=O)C=C(O)CF**

ion formed	atom	deprotonation enthalpy (kJ/mol)
COCCC(=O)C=C([O-])CF	O	1412

**C=CC1CC(C(C)(C)C)CCC1=O**

ion formed	atom	deprotonation enthalpy (kJ/mol)
C=C[C-]1CC(C(C)(C)C)CCC1=O	C	1464
C=CC1CC(C(C)(C)C)C[CH-]C1=O	C	1522